# Reaction energies, calculated (gas phase, 298.15 K, machine-learned potential, ±0.6 kcal/mol)

reaction	heat of reaction (kcal/mol)
CC1CCCC1CO -> CC1CCCC1C=O + hydrogen, [H][H]	16.1
CC1CCCC1CO + chlorine, ClCl -> CC1C(Cl)CCC1CO + hydrogen chloride, Cl	-33.1
CC1CCCC1CO + chlorine, ClCl -> OCC1CCCC1CCl + hydrogen chloride, Cl	-30.2
CC1CCCC1CO -> C=C1CCCC1C + water, O	5.9
CC1CCCC1CO + methane, C -> CC1CCCC1C + methanol, CO	5.0